# Proton affinities, calculated (gas phase, 298.15 K, machine-learned potential, ±0.03 eV)

## COC(NCN(CF)c1nnco1)c1[nH]nnc1SC

ion formed: atom, proton affinity (eV)
COC(NCN(CF)c1nnco1)c1[nH]n[nH+]c1SC: N, 10.333
COC(NCN(CF)c1nnco1)c1[nH][nH+]nc1SC: N, 9.767
COC(NCN(CF)c1[nH+]nco1)c1[nH]nnc1SC: N, 9.744
COC([NH2+]CN(CF)c1nnco1)c1[nH]nnc1SC: N, 9.673
COC(NCN(CF)c1n[nH+]co1)c1[nH]nnc1SC: N, 9.477
COC(NCN(CF)c1nnco1)c1[nH]nnc1[SH+]C: S, 8.914
COC(NC[NH+](CF)c1nnco1)c1[nH]nnc1SC: N, 8.742

## COC(NN)Sc1nccc2cc(CCO)c(CO)cc12

COC(NN)Sc1[nH+]ccc2cc(CCO)c(CO)cc12: N, 10.440
COC([NH2+]N)Sc1nccc2cc(CCO)c(CO)cc12: N, 10.207
COC(N[NH3+])Sc1nccc2cc(CCO)c(CO)cc12: N, 9.861
COC(NN)Sc1nccc2cc(CCO)c(C[OH2+])cc12: O, 9.316